**Calculated effects of one substituent (gas phase)**

Length of the C-C bond

substituent     molecule           length of the C-C bond (Å)
methylsulfonyl  CS(=O)(=O)CC#CCCl  1.450
carboxy         O=C(O)CC#CCCl      1.454
acetyl          CC(=O)CC#CCCl      1.458
H               CC#CCCl            1.458
formyl          O=CCC#CCCl         1.459
acetoxy         CC(=O)OCC#CCCl     1.459
methyl          CCC#CCCl           1.462
ethyl           CCCC#CCCl          1.462

Length of the C-N bond

substituent    molecule                    length of the C-N bond (Å)
amino          CC(=O)CNS(=O)(=O)CN         1.443
aminomethyl    CC(=O)CNS(=O)(=O)CCN        1.443
ethyl          CCCS(=O)(=O)NCC(C)=O        1.444
vinyl          C=CCS(=O)(=O)NCC(C)=O       1.447
tert-butyl     CC(=O)CNS(=O)(=O)CC(C)(C)C  1.447
dimethylamino  CC(=O)CNS(=O)(=O)CN(C)C     1.449
cyano          CC(=O)CNS(=O)(=O)CC#N       1.451
methoxy        COCS(=O)(=O)NCC(C)=O        1.451

Length of the C:O bond

substituent      molecule         length of the C:O bond (Å)
tert-butyl       CC(C)(C)c1ccon1  1.339
H                c1cnoc1          1.340
hydroxy          Oc1ccon1         1.341
methoxy          COc1ccon1        1.341
fluoro           Fc1ccon1         1.342
cyano            N#Cc1ccon1       1.343
methoxycarbonyl  COC(=O)c1ccon1   1.346
formyl           O=Cc1ccon1       1.348